Bond dissociation enthalpy by substituent (calculated, isolated molecules, 298.15 K, machine-learned potential, ±0.019 eV):

substituent: molecule | product | bond dissociation enthalpy (eV)
formyl: N#CCNCC=O | N#C[CH]NCC=O + [H] | 3.556
methylsulfonyl: CS(=O)(=O)CNCC#N | CS(=O)(=O)CN[CH]C#N + [H] | 3.572
cyclopropyl: N#CCNCC1CC1 | N#C[CH]NCC1CC1 + [H] | 3.597
carbamoyl: N#CCNCC(N)=O | N#C[CH]NCC(N)=O + [H] | 3.602
hydroxymethyl: N#CCNCCO | N#C[CH]NCCO + [H] | 3.603
acetoxy: CC(=O)OCNCC#N | CC(=O)OCN[CH]C#N + [H] | 3.641
trifluoromethyl: N#CCNCC(F)(F)F | N#C[CH]NCC(F)(F)F + [H] | 3.642
fluoro: N#CCNCF | N#C[CH]NCF + [H] | 3.670